## Calculated electron affinities of radicals (isolated molecules, 298.15 K, machine-learned potential, ±0.4 kcal/mol)

radical: anion; electron affinity (kcal/mol)
CN[CH]C(N)=O: CN[CH-]C(N)=O; 24.1
C[N]CC(N)=O: C[N-]CC(N)=O; 29.7
CC1C[CH]C(=O)C(c2ccccc2)C1: CC1C[CH-]C(=O)C(c2ccccc2)C1; 43.6
CC1CCC(=O)[C](c2ccccc2)C1: CC1CCC(=O)[C-](c2ccccc2)C1; 46.5
CNCC([NH])=O: CNCC([NH-])=O; 69.1